Isomers (calculated, isolated molecules, 298.15 K)

C20H28N2OS (±0.04 eV)

{"isomer": "CO[C@H]1CCCC[C@H]2[C@H](/C=C/c3ccnnc3)S[C@H]3CCC[C@@]23C1", "delta_h_relative_to_the_lowest_isomer_listed_ev": 2.740}
{"isomer": "c1cc2sncc2cc1OCN1CCC[C@H]2CCCCC[C@H]2CC1", "delta_h_relative_to_the_lowest_isomer_listed_ev": 1.535}
{"isomer": "C=C[C@H]1C[C@H]2C[C@H]3CCCC[C@@H]3C[C@H]2[C@@H]1Sc1cc(N)cc(O)n1", "delta_h_relative_to_the_lowest_isomer_listed_ev": 0.043}
{"isomer": "O=C(Nc1ccccc1)[C@H]1CCCC[C@H]2C[C@H]3SCNC[C@@H]3C[C@@H]21", "delta_h_relative_to_the_lowest_isomer_listed_ev": 0.000}

C13H15NO (±0.011 eV)

{"isomer": "C#CCN(C)/C=C\\c1ccc(OC)cc1", "delta_h_relative_to_the_lowest_isomer_listed_ev": 0.148}
{"isomer": "C#CCN(C)/C=C/c1ccc(OC)cc1", "delta_h_relative_to_the_lowest_isomer_listed_ev": 0.000}

C7H16BN3O5 (±0.011 eV)

{"isomer": "N[C@]1(NO)CC[C@H](B(O)O)N(C(=O)O)CC1", "delta_h_relative_to_the_lowest_isomer_listed_ev": 0.019}
{"isomer": "N[C@]1(NO)CC[C@@H](B(O)O)N(C(=O)O)CC1", "delta_h_relative_to_the_lowest_isomer_listed_ev": 0.000}